Reaction enthalpies from bond strengths, calculated (isolated molecules, 298.15 K, bond dissociation enthalpies in kcal/mol, ±0.5 kcal/mol)

c1ccc(C2OCOO2)cc1 + Cl → Clc1ccccc1C1OCOO1 + [H][H]: ΔH 16.0 kcal/mol
  broken: C-H in c1ccc(C2OCOO2)cc1 113.4, Cl-H in Cl 103.0
  formed: C-Cl in Clc1ccccc1C1OCOO1 96.3, H-H in [H][H] 104.1